Conformers (calculated, isolated molecules, atoms numbered as in the SMILES, hydrogens last, ±0.004 eV)

CC(=O)[C@H]1C[C@@H]2[C@H](Br)C[C@]12OC(F)(F)F

| conformer | shape | energy above the lowest (eV) |
| --- | --- | --- |
| 1 | C1-C2-C4-C5 169°; C9-C10-O11-C12 88°; C10-O11-C12-F13 -171° | 0.000 |
| 2 | C1-C2-C4-C5 -54°; C9-C10-O11-C12 78°; C10-O11-C12-F13 68° | 0.107 |
| 3 | C1-C2-C4-C5 -52°; C9-C10-O11-C12 -65°; C10-O11-C12-F13 -159° | 0.124 |
| 4 | C1-C2-C4-C5 138°; C9-C10-O11-C12 -58°; C10-O11-C12-F13 -43° | 0.141 |

CC(=O)[C@H]1C[C@@H]2[C@@H](Br)C[C@]12OC(F)(F)F

| conformer | shape | energy above the lowest (eV) |
| --- | --- | --- |
| 1 | C1-C2-C4-C5 178°; C9-C10-O11-C12 92°; C10-O11-C12-F13 -53° | 0.000 |
| 2 | C1-C2-C4-C5 164°; C9-C10-O11-C12 -49°; C10-O11-C12-F13 87° | 0.040 |
| 3 | C1-C2-C4-C5 -23°; C9-C10-O11-C12 91°; C10-O11-C12-F13 69° | 0.099 |
| 4 | C1-C2-C4-C5 -58°; C9-C10-O11-C12 -66°; C10-O11-C12-F13 79° | 0.123 |